**Bond dissociation enthalpy by substituent (calculated, isolated molecules, 298.15 K, machine-learned potential, ±2 kJ/mol)**

{"substituent": "formyl", "molecule": "CC(=O)c1cccc(S(=O)(=O)NCC=O)c1", "product": "CC(=O)c1cccc(S(=O)(=O)N[CH]C=O)c1 + [H]", "bond_dissociation_enthalpy_kj_per_mol": 340.3}
{"substituent": "carbamoyl", "molecule": "CC(=O)c1cccc(S(=O)(=O)NCC(N)=O)c1", "product": "CC(=O)c1cccc(S(=O)(=O)N[CH]C(N)=O)c1 + [H]", "bond_dissociation_enthalpy_kj_per_mol": 366.5}
{"substituent": "mercapto", "molecule": "CC(=O)c1cccc(S(=O)(=O)NCS)c1", "product": "CC(=O)c1cccc(S(=O)(=O)N[CH]S)c1 + [H]", "bond_dissociation_enthalpy_kj_per_mol": 387.5}
{"substituent": "cyclopropyl", "molecule": "CC(=O)c1cccc(S(=O)(=O)NCC2CC2)c1", "product": "CC(=O)c1cccc(S(=O)(=O)N[CH]C2CC2)c1 + [H]", "bond_dissociation_enthalpy_kj_per_mol": 392.9}
{"substituent": "methoxy", "molecule": "COCNS(=O)(=O)c1cccc(C(C)=O)c1", "product": "CO[CH]NS(=O)(=O)c1cccc(C(C)=O)c1 + [H]", "bond_dissociation_enthalpy_kj_per_mol": 396.2}

{"substituent": "aminomethyl", "molecule": "CS(=O)(=O)OCC(=O)NCCN", "product": "[CH2]OS(C)(=O)=O + NCCN[C]=O", "bond_dissociation_enthalpy_kj_per_mol": 365.0}
{"substituent": "vinyl", "molecule": "C=CCNC(=O)COS(C)(=O)=O", "product": "C=CCN[C]=O + [CH2]OS(C)(=O)=O", "bond_dissociation_enthalpy_kj_per_mol": 368.1}
{"substituent": "fluoro", "molecule": "CS(=O)(=O)OCC(=O)NCF", "product": "[CH2]OS(C)(=O)=O + O=[C]NCF", "bond_dissociation_enthalpy_kj_per_mol": 369.4}
{"substituent": "isopropyl", "molecule": "CC(C)CNC(=O)COS(C)(=O)=O", "product": "CC(C)CN[C]=O + [CH2]OS(C)(=O)=O", "bond_dissociation_enthalpy_kj_per_mol": 369.5}
{"substituent": "acetoxy", "molecule": "CC(=O)OCNC(=O)COS(C)(=O)=O", "product": "CC(=O)OCN[C]=O + [CH2]OS(C)(=O)=O", "bond_dissociation_enthalpy_kj_per_mol": 374.3}